## Geometry and vibrations (calculated, gas phase, Å, at the energy minimum)

### CC[C@](C)(NO)[P@@](C)c1nnno1, C6H13N4O2P

Frequencies (harmonic, cm-1): 30, 67, 80, 96, 145, 150, 182, 193, 216, 223, 233, 265, 296, 302, 325, 360, 376, 421, 426, 470, 551, 598, 654, 681, 727, 740, 790, 835, 882, 901, 918, 957, 964, 1012, 1031, 1032, 1053, 1060, 1084, 1184, 1204, 1236, 1274, 1315, 1326, 1367, 1381, 1412, 1424, 1433, 1458, 1474, 1483, 1489, 1493, 1498, 1508, 1515, 1520, 3013, 3031, 3048, 3052, 3076, 3112, 3123, 3130, 3142, 3156, 3158, 3446, 3811
Zero-point energy: 542 kJ/mol
Entropy at 298.15 K (vibrations below 60 cm^-1 counted as 60): 500.1 J/(mol K)
Rotational constants (GHz): 1.279, 0.515, 0.485

26
CC[C@](C)(NO)[P@@](C)c1nnno1
C -0.11 1.24 -2.67
C 0.03 1.61 -1.19
C -0.40 0.52 -0.20
C -1.84 0.07 -0.45
N -0.23 1.16 1.12
O -0.85 0.35 2.13
P 0.77 -0.93 -0.42
C 2.34 -0.27 0.26
C 0.29 -1.95 1.01
N 0.99 -2.20 2.09
N 0.21 -3.10 2.79
N -0.85 -3.37 2.20
O -0.85 -2.63 0.98
H -1.15 1.04 -2.93
H 0.24 2.06 -3.29
H 0.47 0.36 -2.92
H 1.05 1.91 -0.97
H -0.59 2.49 -0.99
H -1.91 -0.50 -1.38
H -2.20 -0.55 0.36
H -2.48 0.95 -0.53
H -0.81 2.00 1.11
H -0.12 0.19 2.75
H 2.81 0.34 -0.51
H 2.18 0.33 1.15
H 2.99 -1.11 0.49

### CC[C@](C)(Oc1occ2c1S[C@](Br)(NC)C2)C(=O)CN(C)C, C15H23BrN2O3S

Frequencies (harmonic, cm-1): 12, 32, 35, 36, 56, 63, 91, 102, 104, 130, 133, 168, 184, 195, 201, 210, 226, 244, 252, 264, 272, 277, 282, 288, 302, 316, 361, 364, 381, 395, 402, 417, 441, 467, 495, 507, 536, 554, 581, 602, 634, 677, 685, 712, 747, 762, 775, 799, 823, 873, 892, 917, 968, 977, 994, 1003, 1040, 1045, 1055, 1069, 1071, 1072, 1077, 1115, 1125, 1138, 1150, 1152, 1180, 1187, 1206, 1210, 1233, 1248, 1259, 1282, 1299, 1313, 1318, 1337, 1347, 1370, 1393, 1405, 1416, 1425, 1440, 1445, 1461, 1473, 1476, 1486, 1495, 1496, 1496, 1500, 1506, 1508, 1511, 1514, 1519, 1520, 1534, 1638, 1694, 1778, 2931, 2933, 2941, 3023, 3034, 3035, 3045, 3052, 3068, 3076, 3080, 3093, 3110, 3123, 3125, 3125, 3132, 3138, 3148, 3152, 3160, 3288, 3556
Zero-point energy: 973 kJ/mol
Entropy at 298.15 K (vibrations below 60 cm^-1 counted as 60): 691.4 J/(mol K)
Rotational constants (GHz): 0.421, 0.099, 0.093

45
CC[C@](C)(Oc1occ2c1S[C@](Br)(NC)C2)C(=O)CN(C)C
C 2.55 -2.43 -1.35
C 1.61 -1.79 -0.33
C 0.39 -1.10 -0.93
C 0.75 -0.02 -1.94
O -0.42 -0.53 0.14
C 0.18 0.33 0.96
O 0.60 -0.16 2.16
C 1.11 0.89 2.88
C 1.05 2.02 2.15
C 0.44 1.66 0.90
S 0.22 3.01 -0.17
C 0.45 4.15 1.24
Br -1.38 4.27 2.21
N 0.87 5.41 0.79
C 1.12 6.41 1.82
C 1.38 3.47 2.25
C -0.52 -2.16 -1.58
O -0.29 -2.53 -2.70
C -1.63 -2.73 -0.72
N -2.26 -3.89 -1.29
C -3.11 -3.54 -2.41
C -3.05 -4.56 -0.27
H 3.36 -2.93 -0.83
H 2.03 -3.16 -1.97
H 2.99 -1.68 -2.00
H 1.26 -2.54 0.39
H 2.15 -1.04 0.25
H 1.14 -0.49 -2.84
H 1.50 0.65 -1.52
H -0.14 0.55 -2.21
H 1.46 0.65 3.87
H 0.26 5.76 0.07
H 1.40 7.34 1.32
H 1.95 6.10 2.44
H 0.24 6.58 2.45
H 2.41 3.66 1.91
H 1.25 3.88 3.25
H -1.20 -2.98 0.25
H -2.34 -1.91 -0.52
H -3.56 -4.44 -2.82
H -2.52 -3.07 -3.19
H -3.92 -2.85 -2.11
H -3.50 -5.46 -0.70
H -2.41 -4.86 0.56
H -3.86 -3.93 0.13

### CC[C@](C)(Oc1occ2c1S[C@@](Br)(NC)C2)C(=O)CN(C)C, C15H23BrN2O3S

Frequencies (harmonic, cm-1): 9, 28, 36, 46, 54, 71, 92, 110, 121, 132, 150, 163, 171, 196, 204, 210, 222, 225, 240, 248, 261, 263, 272, 299, 303, 317, 342, 365, 368, 387, 416, 420, 449, 457, 484, 531, 548, 567, 571, 595, 606, 632, 660, 702, 738, 748, 766, 788, 807, 854, 871, 924, 955, 974, 1011, 1022, 1032, 1048, 1050, 1061, 1077, 1079, 1090, 1121, 1122, 1133, 1150, 1165, 1181, 1188, 1190, 1212, 1226, 1238, 1263, 1279, 1301, 1331, 1338, 1339, 1364, 1380, 1390, 1395, 1405, 1425, 1436, 1441, 1465, 1471, 1472, 1473, 1486, 1490, 1496, 1496, 1500, 1502, 1506, 1513, 1522, 1528, 1535, 1640, 1702, 1765, 2996, 3001, 3023, 3034, 3042, 3043, 3046, 3055, 3071, 3074, 3086, 3095, 3105, 3107, 3109, 3125, 3126, 3127, 3144, 3145, 3147, 3288, 3552
Zero-point energy: 972 kJ/mol
Entropy at 298.15 K (vibrations below 60 cm^-1 counted as 60): 689.3 J/(mol K)
Rotational constants (GHz): 0.506, 0.110, 0.109

45
CC[C@](C)(Oc1occ2c1S[C@@](Br)(NC)C2)C(=O)CN(C)C
C -0.93 1.45 1.10
C -1.25 1.22 -0.37
C -0.07 0.99 -1.32
C -0.52 1.13 -2.77
O 0.47 -0.37 -1.26
C 0.38 -1.05 -0.13
O 1.36 -0.87 0.81
C 1.06 -1.67 1.88
C -0.06 -2.38 1.62
C -0.49 -1.98 0.32
S -1.98 -2.74 -0.19
C -2.31 -3.20 1.55
Br -3.14 -1.51 2.46
N -3.16 -4.29 1.65
C -4.45 -4.20 0.98
C -0.96 -3.38 2.26
C 1.05 2.01 -1.11
O 0.76 3.18 -0.98
C 2.49 1.52 -1.16
N 3.53 2.52 -1.15
C 3.50 3.40 -2.31
C 3.63 3.25 0.10
H -0.26 2.30 1.23
H -1.85 1.66 1.64
H -0.48 0.58 1.58
H -1.76 2.10 -0.75
H -1.93 0.37 -0.49
H 0.29 0.86 -3.45
H -0.83 2.15 -2.96
H -1.36 0.45 -2.95
H 1.74 -1.61 2.71
H -3.26 -4.57 2.62
H -5.01 -5.11 1.18
H -4.29 -4.13 -0.09
H -5.02 -3.33 1.31
H -1.08 -3.26 3.33
H -0.62 -4.39 2.04
H 2.59 0.89 -2.05
H 2.64 0.84 -0.31
H 4.42 3.99 -2.32
H 3.48 2.80 -3.22
H 2.65 4.09 -2.32
H 4.56 3.83 0.09
H 2.80 3.94 0.28
H 3.68 2.54 0.93

### CC[C@](C)(S)[C@H]1C[C@H](Cl)N[C@@H]([Si](C)(C)COC)C1, C13H28ClNOSSi

Frequencies (harmonic, cm-1): 20, 36, 53, 65, 72, 76, 95, 102, 127, 135, 148, 154, 172, 176, 183, 186, 192, 202, 223, 239, 240, 255, 270, 299, 309, 326, 336, 355, 379, 399, 410, 449, 464, 483, 505, 553, 635, 644, 690, 702, 710, 723, 745, 785, 800, 809, 842, 848, 862, 871, 878, 903, 938, 953, 962, 971, 987, 1007, 1030, 1065, 1096, 1116, 1130, 1140, 1151, 1155, 1184, 1201, 1207, 1210, 1236, 1243, 1251, 1279, 1288, 1291, 1294, 1320, 1323, 1327, 1340, 1355, 1365, 1385, 1406, 1411, 1412, 1422, 1460, 1461, 1468, 1469, 1473, 1474, 1488, 1489, 1495, 1496, 1498, 1510, 1516, 1516, 1519, 1527, 2700, 2951, 2961, 2996, 2999, 3025, 3027, 3027, 3030, 3033, 3034, 3043, 3048, 3055, 3084, 3086, 3104, 3108, 3109, 3115, 3115, 3116, 3120, 3123, 3134, 3137, 3139, 3519
Zero-point energy: 1043 kJ/mol
Entropy at 298.15 K (vibrations below 60 cm^-1 counted as 60): 680.0 J/(mol K)
Rotational constants (GHz): 0.454, 0.194, 0.157

46
CC[C@](C)(S)[C@H]1C[C@H](Cl)N[C@@H]([Si](C)(C)COC)C1
C -4.54 -0.45 0.34
C -3.79 -0.68 1.65
C -2.35 -1.21 1.48
C -2.39 -2.63 0.90
S -1.56 -1.27 3.14
C -1.50 -0.29 0.58
C -1.55 1.18 1.00
C -0.73 2.05 0.07
Cl -1.67 2.15 -1.56
N 0.59 1.59 -0.09
C 0.72 0.19 -0.51
Si 2.55 -0.27 -0.60
C 2.75 -1.68 -1.80
C 3.23 -0.72 1.08
C 3.50 1.24 -1.22
O 2.72 1.89 -2.22
C 3.39 2.99 -2.80
C -0.03 -0.71 0.47
H -5.56 -0.12 0.55
H -4.61 -1.36 -0.25
H -4.07 0.31 -0.28
H -3.76 0.24 2.23
H -4.34 -1.41 2.25
H -2.74 -2.61 -0.14
H -3.07 -3.25 1.48
H -1.41 -3.09 0.92
H -2.58 -1.90 3.75
H -1.94 -0.36 -0.42
H -1.14 1.29 2.01
H -2.57 1.56 1.02
H -0.73 3.09 0.38
H 1.11 2.19 -0.72
H 0.28 0.06 -1.51
H 3.78 -2.03 -1.85
H 2.45 -1.38 -2.81
H 2.13 -2.53 -1.51
H 3.02 0.08 1.80
H 4.31 -0.86 1.04
H 2.79 -1.64 1.46
H 4.47 0.95 -1.63
H 3.70 1.94 -0.40
H 3.64 3.73 -2.04
H 2.73 3.43 -3.54
H 4.32 2.66 -3.28
H 0.44 -0.64 1.46
H 0.05 -1.74 0.13

### CC[C@](C)(S)[C@H]1C[C@@H](Cl)N[C@H]([Si](C)(C)COC)C1, C13H28ClNOSSi

Frequencies (harmonic, cm-1): 30, 37, 51, 58, 86, 91, 98, 112, 124, 139, 150, 168, 175, 183, 189, 196, 200, 216, 229, 245, 248, 254, 283, 286, 320, 326, 336, 340, 358, 374, 408, 418, 487, 494, 537, 595, 614, 668, 682, 696, 708, 736, 773, 778, 812, 825, 836, 848, 860, 868, 870, 883, 923, 946, 972, 985, 1002, 1026, 1034, 1061, 1083, 1111, 1122, 1146, 1155, 1168, 1182, 1184, 1202, 1206, 1212, 1237, 1251, 1260, 1281, 1288, 1293, 1318, 1321, 1328, 1339, 1359, 1374, 1375, 1388, 1409, 1411, 1417, 1461, 1462, 1468, 1470, 1474, 1476, 1486, 1490, 1493, 1495, 1496, 1502, 1505, 1514, 1517, 1523, 2705, 2950, 2989, 2994, 3000, 3012, 3023, 3024, 3028, 3028, 3037, 3042, 3045, 3054, 3072, 3082, 3106, 3106, 3110, 3112, 3114, 3115, 3118, 3126, 3129, 3132, 3138, 3471
Zero-point energy: 1043 kJ/mol
Entropy at 298.15 K (vibrations below 60 cm^-1 counted as 60): 672.9 J/(mol K)
Rotational constants (GHz): 0.359, 0.231, 0.192

46
CC[C@](C)(S)[C@H]1C[C@@H](Cl)N[C@H]([Si](C)(C)COC)C1
C 4.67 -1.25 -0.27
C 3.40 -0.44 -0.47
C 2.14 -1.01 0.21
C 2.41 -1.36 1.67
S 1.68 -2.62 -0.55
C 0.94 -0.04 0.12
C 1.11 1.23 0.97
C -0.18 2.03 0.92
Cl 0.02 3.53 1.90
N -0.62 2.42 -0.40
C -0.70 1.25 -1.31
Si -2.36 0.34 -1.11
C -3.63 1.35 -2.02
C -2.20 -1.38 -1.81
C -3.00 0.22 0.67
O -2.15 -0.56 1.49
C -2.67 -0.69 2.80
C 0.58 0.40 -1.30
H 4.99 -1.24 0.78
H 4.53 -2.29 -0.57
H 5.48 -0.83 -0.86
H 3.20 -0.34 -1.54
H 3.55 0.57 -0.08
H 3.09 -2.21 1.75
H 2.87 -0.52 2.19
H 1.48 -1.61 2.18
H 1.65 -2.22 -1.82
H 0.08 -0.59 0.53
H 1.93 1.85 0.59
H 1.33 0.99 2.01
H -0.97 1.46 1.40
H 0.05 3.09 -0.77
H -0.80 1.68 -2.31
H -3.62 2.38 -1.67
H -4.64 0.95 -1.88
H -3.43 1.36 -3.09
H -1.49 -1.97 -1.23
H -1.86 -1.36 -2.84
H -3.16 -1.89 -1.78
H -3.14 1.23 1.09
H -4.00 -0.24 0.62
H -3.64 -1.19 2.78
H -1.97 -1.29 3.37
H -2.78 0.29 3.27
H 0.44 -0.47 -1.95
H 1.40 0.99 -1.71

### CC[C@](C)(S)c1cccnc1NC(C)=O, C11H16N2OS

Frequencies (harmonic, cm-1): 28, 56, 59, 74, 98, 132, 174, 185, 215, 228, 254, 263, 311, 326, 336, 350, 369, 391, 404, 470, 486, 540, 556, 573, 585, 646, 699, 732, 775, 792, 796, 821, 834, 842, 930, 956, 967, 991, 1000, 1029, 1031, 1063, 1068, 1092, 1120, 1130, 1158, 1193, 1227, 1258, 1288, 1331, 1335, 1342, 1373, 1412, 1413, 1419, 1439, 1466, 1485, 1487, 1494, 1503, 1506, 1513, 1519, 1527, 1622, 1635, 1752, 2696, 3040, 3045, 3048, 3068, 3105, 3118, 3121, 3129, 3133, 3150, 3170, 3178, 3210, 3226, 3519
Zero-point energy: 672 kJ/mol
Entropy at 298.15 K (vibrations below 60 cm^-1 counted as 60): 524.6 J/(mol K)
Rotational constants (GHz): 0.641, 0.488, 0.363

31
CC[C@](C)(S)c1cccnc1NC(C)=O
C -0.47 -2.32 -0.89
C -0.54 -1.04 -1.72
C -1.30 0.11 -1.02
C -2.79 -0.26 -0.96
S -1.15 1.54 -2.18
C -0.73 0.44 0.35
C -1.53 0.37 1.48
C -1.00 0.58 2.75
C 0.35 0.87 2.85
N 1.14 0.99 1.78
C 0.63 0.79 0.57
N 1.49 0.96 -0.51
C 2.86 0.83 -0.58
C 3.62 0.23 0.57
O 3.42 1.17 -1.61
H 0.03 -2.14 0.07
H -1.46 -2.72 -0.68
H 0.10 -3.08 -1.42
H -1.04 -1.24 -2.67
H 0.48 -0.72 -1.96
H -3.39 0.57 -0.59
H -2.96 -1.13 -0.33
H -3.13 -0.49 -1.97
H -1.73 2.44 -1.37
H -2.58 0.12 1.39
H -1.62 0.52 3.63
H 0.82 1.03 3.81
H 1.07 1.31 -1.36
H 4.58 -0.09 0.19
H 3.07 -0.60 1.01
H 3.75 0.97 1.35